# Calculated bond strengths (gas phase, 298.15 K, some bonds left out, ±0.4 kcal/mol)

## BrC=CBr

{"bond": "C-Br", "radicals_formed": "bromine atom, [Br] + [CH]=CBr", "bond_dissociation_enthalpy_kcal_per_mol": 77.8}
{"bond": "C-H", "radicals_formed": "Br[C]=CBr + hydrogen atom, [H]", "bond_dissociation_enthalpy_kcal_per_mol": 107.7}

## O=[N+]([O-])CC(O)O

{"bond": "C-N", "radicals_formed": "O=[N+][O-] + [CH2]C(O)O", "bond_dissociation_enthalpy_kcal_per_mol": 62.1}
{"bond": "C-C", "radicals_formed": "[CH2][N+](=O)[O-] + O[CH]O", "bond_dissociation_enthalpy_kcal_per_mol": 91.3}
{"bond": "C-H", "radicals_formed": "O=[N+]([O-])C[C](O)O + hydrogen atom, [H]", "bond_dissociation_enthalpy_kcal_per_mol": 94.8}
{"bond": "C-O", "radicals_formed": "O=[N+]([O-])C[CH]O + hydroxyl radical, [OH]", "bond_dissociation_enthalpy_kcal_per_mol": 97.5}
{"bond": "C-H", "radicals_formed": "O=[N+]([O-])[CH]C(O)O + hydrogen atom, [H]", "bond_dissociation_enthalpy_kcal_per_mol": 101.4}
{"bond": "O-H", "radicals_formed": "[O]C(O)C[N+](=O)[O-] + hydrogen atom, [H]", "bond_dissociation_enthalpy_kcal_per_mol": 109.3}

## CO[SiH2]C[SiH3]

{"bond": "C-Si", "radicals_formed": "[CH2][SiH2]OC + [SiH3]", "bond_dissociation_enthalpy_kcal_per_mol": 88.7}
{"bond": "C-Si", "radicals_formed": "CO[SiH2] + [CH2][SiH3]", "bond_dissociation_enthalpy_kcal_per_mol": 91.8}
{"bond": "Si-H", "radicals_formed": "CO[SiH2]C[SiH2] + hydrogen atom, [H]", "bond_dissociation_enthalpy_kcal_per_mol": 92.0}
{"bond": "Si-H", "radicals_formed": "CO[SiH]C[SiH3] + hydrogen atom, [H]", "bond_dissociation_enthalpy_kcal_per_mol": 93.1}
{"bond": "C-O", "radicals_formed": "methyl radical, [CH3] + [O][SiH2]C[SiH3]", "bond_dissociation_enthalpy_kcal_per_mol": 94.2}
{"bond": "C-H", "radicals_formed": "[CH2]O[SiH2]C[SiH3] + hydrogen atom, [H]", "bond_dissociation_enthalpy_kcal_per_mol": 96.8}
{"bond": "C-H", "radicals_formed": "CO[SiH2][CH][SiH3] + hydrogen atom, [H]", "bond_dissociation_enthalpy_kcal_per_mol": 99.2}
{"bond": "O-Si", "radicals_formed": "methoxy radical, C[O] + [SiH2]C[SiH3]", "bond_dissociation_enthalpy_kcal_per_mol": 114.7}

## O=CCCC(=O)Cl

{"bond": "C-C", "radicals_formed": "[CH2]C=O + [CH2]C(=O)Cl", "bond_dissociation_enthalpy_kcal_per_mol": 79.3}
{"bond": "C-C", "radicals_formed": "formyl radical, [CH]=O + [CH2]CC(=O)Cl", "bond_dissociation_enthalpy_kcal_per_mol": 84.2}
{"bond": "C-Cl", "radicals_formed": "O=[C]CCC=O + chlorine atom, [Cl]", "bond_dissociation_enthalpy_kcal_per_mol": 84.8}
{"bond": "C-C", "radicals_formed": "[CH2]CC=O + O=[C]Cl", "bond_dissociation_enthalpy_kcal_per_mol": 87.3}
{"bond": "C-H", "radicals_formed": "O=[C]CCC(=O)Cl + hydrogen atom, [H]", "bond_dissociation_enthalpy_kcal_per_mol": 90.5}
{"bond": "C-H", "radicals_formed": "O=C[CH]CC(=O)Cl + hydrogen atom, [H]", "bond_dissociation_enthalpy_kcal_per_mol": 92.7}
{"bond": "C-H", "radicals_formed": "O=CC[CH]C(=O)Cl + hydrogen atom, [H]", "bond_dissociation_enthalpy_kcal_per_mol": 94.4}

## CC(C)(C)C1COCS1

{"bond": "C-C", "radicals_formed": "tert-butyl radical, C[C](C)C + [CH]1COCS1", "bond_dissociation_enthalpy_kcal_per_mol": 79.4}
{"bond": "C-C", "radicals_formed": "methyl radical, [CH3] + C[C](C)C1COCS1", "bond_dissociation_enthalpy_kcal_per_mol": 85.1}
{"bond": "C-H", "radicals_formed": "CC(C)(C)C1CO[CH]S1 + hydrogen atom, [H]", "bond_dissociation_enthalpy_kcal_per_mol": 90.9}
{"bond": "C-H", "radicals_formed": "CC(C)(C)[C]1COCS1 + hydrogen atom, [H]", "bond_dissociation_enthalpy_kcal_per_mol": 92.0}
{"bond": "C-H", "radicals_formed": "CC(C)(C)C1[CH]OCS1 + hydrogen atom, [H]", "bond_dissociation_enthalpy_kcal_per_mol": 94.0}
{"bond": "C-H", "radicals_formed": "[CH2]C(C)(C)C1COCS1 + hydrogen atom, [H]", "bond_dissociation_enthalpy_kcal_per_mol": 101.6}

## O=NOC1CCCO1

{"bond": "N-O", "radicals_formed": "[N]=O + [O]C1CCCO1", "bond_dissociation_enthalpy_kcal_per_mol": 40.4}
{"bond": "C-O", "radicals_formed": "[O]N=O + [CH]1CCCO1", "bond_dissociation_enthalpy_kcal_per_mol": 62.5}
{"bond": "C-H", "radicals_formed": "O=NOC1CC[CH]O1 + hydrogen atom, [H]", "bond_dissociation_enthalpy_kcal_per_mol": 95.3}
{"bond": "C-H", "radicals_formed": "O=NOC1C[CH]CO1 + hydrogen atom, [H]", "bond_dissociation_enthalpy_kcal_per_mol": 98.6}
{"bond": "C-H", "radicals_formed": "O=NOC1[CH]CCO1 + hydrogen atom, [H]", "bond_dissociation_enthalpy_kcal_per_mol": 99.2}

## O=C(O)CC(O)CF

{"bond": "C-C", "radicals_formed": "[CH2]C(=O)O + O[CH]CF", "bond_dissociation_enthalpy_kcal_per_mol": 84.3}
{"bond": "C-C", "radicals_formed": "O=C(O)C[CH]O + [CH2]F", "bond_dissociation_enthalpy_kcal_per_mol": 88.4}
{"bond": "C-C", "radicals_formed": "O=[C]O + [CH2]C(O)CF", "bond_dissociation_enthalpy_kcal_per_mol": 94.6}
{"bond": "C-H", "radicals_formed": "O=C(O)C[C](O)CF + hydrogen atom, [H]", "bond_dissociation_enthalpy_kcal_per_mol": 94.8}
{"bond": "C-H", "radicals_formed": "O=C(O)[CH]C(O)CF + hydrogen atom, [H]", "bond_dissociation_enthalpy_kcal_per_mol": 96.7}
{"bond": "C-O", "radicals_formed": "O=C(O)C[CH]CF + hydroxyl radical, [OH]", "bond_dissociation_enthalpy_kcal_per_mol": 97.8}
{"bond": "C-H", "radicals_formed": "O=C(O)CC(O)[CH]F + hydrogen atom, [H]", "bond_dissociation_enthalpy_kcal_per_mol": 101.5}
{"bond": "O-H", "radicals_formed": "[O]C(CF)CC(=O)O + hydrogen atom, [H]", "bond_dissociation_enthalpy_kcal_per_mol": 109.4}
{"bond": "C-O", "radicals_formed": "O=[C]CC(O)CF + hydroxyl radical, [OH]", "bond_dissociation_enthalpy_kcal_per_mol": 110.8}
{"bond": "O-H", "radicals_formed": "[O]C(=O)CC(O)CF + hydrogen atom, [H]", "bond_dissociation_enthalpy_kcal_per_mol": 111.7}
{"bond": "C-F", "radicals_formed": "[CH2]C(O)CC(=O)O + fluorine atom, [F]", "bond_dissociation_enthalpy_kcal_per_mol": 113.2}

## N#CCCPO

{"bond": "C-P", "radicals_formed": "[CH2]CC#N + O[PH]", "bond_dissociation_enthalpy_kcal_per_mol": 71.8}
{"bond": "P-H", "radicals_formed": "N#CCC[P]O + hydrogen atom, [H]", "bond_dissociation_enthalpy_kcal_per_mol": 77.2}
{"bond": "C-C", "radicals_formed": "[CH2]C#N + [CH2]PO", "bond_dissociation_enthalpy_kcal_per_mol": 78.7}
{"bond": "O-H", "radicals_formed": "N#CCCP[O] + hydrogen atom, [H]", "bond_dissociation_enthalpy_kcal_per_mol": 81.8}
{"bond": "C-H", "radicals_formed": "N#C[CH]CPO + hydrogen atom, [H]", "bond_dissociation_enthalpy_kcal_per_mol": 90.5}
{"bond": "O-P", "radicals_formed": "N#CCC[PH] + hydroxyl radical, [OH]", "bond_dissociation_enthalpy_kcal_per_mol": 95.4}
{"bond": "C-H", "radicals_formed": "N#CC[CH]PO + hydrogen atom, [H]", "bond_dissociation_enthalpy_kcal_per_mol": 97.5}
{"bond": "C-C", "radicals_formed": "[C]#N + [CH2]CPO", "bond_dissociation_enthalpy_kcal_per_mol": 119.4}